# Isomers (computed, isolated molecules, 298.15 K, from a machine-learned potential, ±0.3 kcal/mol)

## C9H15N3O5S2

isomer	ΔH relative to the lowest isomer listed (kcal/mol)
CS(=O)(=O)[C@H]1CC[C@@H](NS(=O)(=O)Cc2ncno2)C1	0.0
CS(=O)(=O)[C@H]1CC[C@H](NS(=O)(=O)Cc2ncno2)C1	2.2

## C20H32N2

isomer	ΔH relative to the lowest isomer listed (kcal/mol)
c1ccc(CCC[C@H]2CCCN[C@@H](CNC3CC3)CC2)cc1	0.0
c1ccc(CCC[C@H]2CCCN[C@H](CNC3CC3)CC2)cc1	0.2

## C5H8O5S

isomer	ΔH relative to the lowest isomer listed (kcal/mol)
CS(=O)(=O)COC(=O)/C=C\O	0.0
CS(=O)(=O)COC(=O)/C=C/O	5.8